**Calculated geometry (gas phase, Å, at the energy minimum)**

16
C6H4F3NO2
H 0.158 -2.330 0.547
C 0.366 1.692 2.266
F 1.572 1.502 2.801
C 0.093 -1.271 0.347
F 0.258 2.952 1.900
O 0.169 0.925 1.173
C -0.511 -1.198 -3.093
H -0.286 1.344 -1.254
N -0.295 -1.865 -2.014
O -0.535 0.143 -2.940
C 0.248 -0.444 1.377
F -0.529 1.443 3.221
C -0.159 -0.886 -1.026
C -0.309 0.333 -1.608
H 0.431 -0.765 2.390
H -0.671 -1.576 -4.087
SMILES: FC(F)(F)O/C=C\c1cocn1

10
C4H4O2
O 0.641 2.030 -0.716
H -0.853 -2.251 -0.205
O 0.334 0.549 0.997
C -0.116 -0.743 1.161
C 0.251 0.810 -0.324
C -0.230 -0.243 -1.022
H 0.944 2.510 0.059
H -0.390 -0.288 -2.082
C -0.469 -1.261 -0.035
H -0.111 -1.112 2.168
SMILES: Oc1ccco1

29
C11H12N2O4
C 1.265 0.522 4.294
C 0.311 -0.067 -4.311
H 2.201 0.355 4.807
O 1.061 0.259 -5.191
C -1.092 0.902 4.300
H 0.523 -2.162 -1.562
O -1.021 -0.024 -4.472
H 2.104 0.443 2.298
C -0.778 0.164 -1.192
H 0.069 0.660 6.085
N -1.235 -1.001 -1.944
C 0.083 0.691 5.007
H 0.469 1.571 -2.327
H -0.252 -2.440 -3.137
C -0.013 0.787 2.323
C -0.014 -1.686 -2.389
O -0.845 -1.216 0.788
O -0.075 0.902 0.937
H -1.442 -0.351 -3.645
H -1.518 0.964 -1.235
C 1.224 0.568 2.909
C 0.544 0.582 -1.883
H 1.854 -0.743 -3.042
C -0.583 -0.165 0.275
C 0.797 -0.517 -2.941
H -1.815 -1.596 -1.366
H -2.033 1.038 4.816
N -1.148 0.955 2.964
H 1.361 0.608 -1.165
SMILES: O=C(O)[C@@H]1CN[C@@H](C(=O)Oc2ccccn2)C1

12
C5H3BrO3
O 0.112 2.012 -1.402
C 0.110 -1.376 1.581
O -0.657 0.153 -2.397
H -0.067 2.344 -2.290
H 0.113 -2.187 2.284
H 0.733 1.718 1.198
C -0.012 0.078 -0.112
C -0.229 0.704 -1.418
C 0.442 0.702 1.009
Br -0.840 -2.700 -0.769
C -0.227 -1.289 0.274
O 0.522 -0.159 2.041
SMILES: O=C(O)c1cocc1Br